Bonds broken and formed (computed, isolated molecules, 298.15 K, bond dissociation enthalpies in kcal/mol, from a machine-learned potential, ±0.4 kcal/mol):

CC(C#N)CBr + S (hydrogen sulfide) -> CS (methanethiol) + N#CCCBr; broken C-C in CC(C#N)CBr 82.1, S-H in S (hydrogen sulfide) 90.9; formed C-S in CS (methanethiol) 74.4, C-H in N#CCCBr 92.5; ΔH 173.0 - 166.9 = 6.1 kcal/mol